## Calculated conformers (isolated molecules, atoms numbered as in the SMILES, hydrogens last, machine-learned potential, ±0.1 kcal/mol)

### C1CC[C@]23CNCS[C@H]2CC[C@@H]3C1

conformer: shape | energy above the lowest (kcal/mol)
1: C5 on C4 equatorial; C9 on C4 axial; C11 on C12 equatorial; C3 on C4 axial; C12 on C4 equatorial; C10 on C9 axial | 0.00
2: differs in other angles | 3.13
3: differs in other angles | 3.92
4: differs in other angles | 6.21
5: differs in other angles | 7.14

### C1CC[C@]23CNCS[C@@H]2CC[C@H]3C1

1: C5 on C4 axial; C9 on C4 equatorial; C11 on C12 equatorial; C3 on C4 axial; C12 on C4 equatorial; C10 on C9 equatorial | 0.00
2: differs in other angles | 2.33
3: differs in other angles | 2.52

### C1CC[C@]23CNCS[C@@H]2CC[C@@H]3C1

1: C5 on C4 axial; C9 on C4 equatorial; C11 on C12 axial; C3 on C4 axial; C12 on C4 equatorial; C10 on C9 equatorial | 0.00
2: differs in other angles | 4.64
3: differs in other angles | 7.21

### C1CC[C@]23COCC[C@H]2CC[C@H]3C1

1: C5 on C4 axial; C9 on C4 equatorial; C11 on C12 equatorial; C3 on C4 axial; C12 on C4 equatorial; C10 on C9 axial | 0.00
2: differs in other angles | 3.69
3: differs in other angles | 4.95